Effects of one substituent, calculated (isolated molecules, 298.15 K, ±2 kJ/mol)

**Bond dissociation enthalpy**

substituent      molecule                       product                                bond dissociation enthalpy (kJ/mol)
aminomethyl      NCN1CCC(C2CC2)CC1=O            NCN1CC[C](C2CC2)CC1=O + [H]            403.8
methoxy          CON1CCC(C2CC2)CC1=O            CON1CC[C](C2CC2)CC1=O + [H]            403.3
formyl           O=CN1CCC(C2CC2)CC1=O           O=CN1CC[C](C2CC2)CC1=O + [H]           399.1
chloro           O=C1CC(C2CC2)CCN1Cl            O=C1C[C](C2CC2)CCN1Cl + [H]            403.6
methoxycarbonyl  COC(=O)N1CCC(C2CC2)CC1=O       COC(=O)N1CC[C](C2CC2)CC1=O + [H]       398.9
nitro            O=C1CC(C2CC2)CCN1[N+](=O)[O-]  O=C1C[C](C2CC2)CCN1[N+](=O)[O-] + [H]  404.4
phenyl           O=C1CC(C2CC2)CCN1c1ccccc1      O=C1C[C](C2CC2)CCN1c1ccccc1 + [H]      399.1
dimethylamino    CN(C)N1CCC(C2CC2)CC1=O         CN(C)N1CC[C](C2CC2)CC1=O + [H]         403.0
bromo            O=C1CC(C2CC2)CCN1Br            O=C1C[C](C2CC2)CCN1Br + [H]            403.4
acetyl           CC(=O)N1CCC(C2CC2)CC1=O        CC(=O)N1CC[C](C2CC2)CC1=O + [H]        396.7
methylsulfonyl   CS(=O)(=O)N1CCC(C2CC2)CC1=O    CS(=O)(=O)N1CC[C](C2CC2)CC1=O + [H]    403.6
cyclopropyl      O=C1CC(C2CC2)CCN1C1CC1         O=C1C[C](C2CC2)CCN1C1CC1 + [H]         402.5
acetoxy          CC(=O)ON1CCC(C2CC2)CC1=O       CC(=O)ON1CC[C](C2CC2)CC1=O + [H]       404.2
benzyl           O=C1CC(C2CC2)CCN1Cc1ccccc1     O=C1C[C](C2CC2)CCN1Cc1ccccc1 + [H]     403.0
ethynyl          C#CN1CCC(C2CC2)CC1=O           C#CN1CC[C](C2CC2)CC1=O + [H]           401.8
mercapto         O=C1CC(C2CC2)CCN1S             O=C1C[C](C2CC2)CCN1S + [H]             403.1
carbamoyl        NC(=O)N1CCC(C2CC2)CC1=O        NC(=O)N1CC[C](C2CC2)CC1=O + [H]        396.0
methyl           CN1CCC(C2CC2)CC1=O             CN1CC[C](C2CC2)CC1=O + [H]             402.5
ethyl            CCN1CCC(C2CC2)CC1=O            CCN1CC[C](C2CC2)CC1=O + [H]            404.4
cyano            N#CN1CCC(C2CC2)CC1=O           N#CN1CC[C](C2CC2)CC1=O + [H]           402.3

substituent    molecule                  product                         bond dissociation enthalpy (kJ/mol)
carbamoyl      CC(=O)CC(N)C(=O)NCC(N)=O  CC(=O)CC(N)[C]=O + [NH]CC(N)=O  416.0
methoxymethyl  COCCNC(=O)C(N)CC(C)=O     COCC[NH] + CC(=O)CC(N)[C]=O     423.1
fluoromethyl   CC(=O)CC(N)C(=O)NCCF      CC(=O)CC(N)[C]=O + [NH]CCF      420.6
aminomethyl    CC(=O)CC(N)C(=O)NCCN      CC(=O)CC(N)[C]=O + [NH]CCN      412.4
carboxy        CC(=O)CC(N)C(=O)NCC(=O)O  CC(=O)CC(N)[C]=O + [NH]CC(=O)O  415.8
H              CNC(=O)C(N)CC(C)=O        C[NH] + CC(=O)CC(N)[C]=O        416.1
chloromethyl   CC(=O)CC(N)C(=O)NCCCl     CC(=O)CC(N)[C]=O + [NH]CCCl     419.0
ethyl          CCCNC(=O)C(N)CC(C)=O      CCC[NH] + CC(=O)CC(N)[C]=O      418.6

**Hydrogenation of the C=O bond with [H][H]**

substituent     molecule                    product                    reaction enthalpy (kJ/mol)
methoxymethyl   COCC(C=O)Cc1ccccc1          COCC(CO)Cc1ccccc1          -77.2
H               O=CCCc1ccccc1               OCCCc1ccccc1               -70.0
cyanomethyl     N#CCC(C=O)Cc1ccccc1         N#CCC(CO)Cc1ccccc1         -79.0
4-fluorophenyl  O=CC(Cc1ccccc1)c1ccc(F)cc1  OCC(Cc1ccccc1)c1ccc(F)cc1  -73.4
tert-butyl      CC(C)(C)C(C=O)Cc1ccccc1     CC(C)(C)C(CO)Cc1ccccc1     -67.1
2-thienyl       O=CC(Cc1ccccc1)c1cccs1      OCC(Cc1ccccc1)c1cccs1      -78.0
vinyl           C=CC(C=O)Cc1ccccc1          C=CC(CO)Cc1ccccc1          -77.1